**Binding of pairs of molecules (calculated, gas phase, best geometry found, against the relaxed molecules far apart, machine-learned potential, ±0.1 kcal/mol)**

pair: energy gained on contact (kcal/mol)
- C=C(C)[S@@](C)=O with NC=O: 11.1